**Calculated electron affinities of radicals (isolated molecules, 298.15 K, machine-learned potential, ±2 kJ/mol)**

radical                   anion                      electron affinity (kJ/mol)
CCCOC(=O)[C](N)OC(C)=O    CCCOC(=O)[C-](N)OC(C)=O    126
CCCOC(=O)[C](N)S          CCCOC(=O)[C-](N)S          128
CCCOC(=O)[C](N)SC         CCCOC(=O)[C-](N)SC         135
CCOC(=O)[C](N)Br          CCOC(=O)[C-](N)Br          142
CCOC(=O)[C](N)C(=O)O      CCOC(=O)[C-](N)C(=O)O      191
CCOC(=O)C([NH])C#N        CCOC(=O)C([NH-])C#N        193
CCOC(=O)[C](N)C#N         CCOC(=O)[C-](N)C#N         194
[CH2]C(=O)OC(N)C(=O)OCCC  [CH2-]C(=O)OC(N)C(=O)OCCC  201
CCCOC(=O)C(N)[S]          CCCOC(=O)C(N)[S-]          256